**Calculated proton affinities (isolated molecules, 298.15 K, machine-learned potential, ±0.5 kcal/mol)**

**COP(OC)OCN**

ion formed: atom, proton affinity (kcal/mol)
COP(OC)OC[NH3+]: N, 222.2

**COP(OC)OCO**

CO[PH+](OC)OCO: P, 222.1
COP(OCO)[OH+]C: O, 202.5
COP(OC)OC[OH2+]: O, 199.1
COP(OC)[OH+]CO: O, 195.3